## Enthalpies of homolysis of O=C(COc1ccccc1)ON=CO (calculated, gas phase, 298.15 K, ±2 kJ/mol)

{"bond": "C-C", "radicals_formed": "O=[C]ON=CO + [CH2]Oc1ccccc1", "enthalpy_of_homolysis_kj_per_mol": 367.6}
{"bond": "C-O", "radicals_formed": "[CH2]C(=O)ON=CO + [O]c1ccccc1 (phenoxy radical)", "enthalpy_of_homolysis_kj_per_mol": 252.7}
{"bond": "C-O", "radicals_formed": "[O]CC(=O)ON=CO + [c]1ccccc1 (phenyl radical)", "enthalpy_of_homolysis_kj_per_mol": 432.4}
{"bond": "C-O", "radicals_formed": "O=[C]COc1ccccc1 + [O]N=CO", "enthalpy_of_homolysis_kj_per_mol": 342.9}
{"bond": "N-O", "radicals_formed": "[O]C(=O)COc1ccccc1 + [N]=CO", "enthalpy_of_homolysis_kj_per_mol": 243.1}
{"bond": "C-O", "radicals_formed": "[CH]=NOC(=O)COc1ccccc1 + [OH] (hydroxyl radical)", "enthalpy_of_homolysis_kj_per_mol": 472.4}
{"bond": "C-H", "radicals_formed": "O=C([CH]Oc1ccccc1)ON=CO + [H] (hydrogen atom)", "enthalpy_of_homolysis_kj_per_mol": 382.4}
{"bond": "C-H", "radicals_formed": "O=C(COc1[c]cccc1)ON=CO + [H] (hydrogen atom)", "enthalpy_of_homolysis_kj_per_mol": 473.1}
{"bond": "C-H", "radicals_formed": "O=C(COc1c[c]ccc1)ON=CO + [H] (hydrogen atom)", "enthalpy_of_homolysis_kj_per_mol": 472.2}
{"bond": "C-H", "radicals_formed": "O=C(COc1cc[c]cc1)ON=CO + [H] (hydrogen atom)", "enthalpy_of_homolysis_kj_per_mol": 477.0}
{"bond": "C-H", "radicals_formed": "O=C(COc1ccccc1)ON=[C]O + [H] (hydrogen atom)", "enthalpy_of_homolysis_kj_per_mol": 472.7}
{"bond": "O-H", "radicals_formed": "[O]C=NOC(=O)COc1ccccc1 + [H] (hydrogen atom)", "enthalpy_of_homolysis_kj_per_mol": 391.7}